**Calculated conformers (gas phase, atoms numbered as in the SMILES, hydrogens last, machine-learned potential, ±0.004 eV)**

CC(=O)[C@@H]1CCc2nn(CCO)nc2[C@H]1F

conformer	shape	energy above the lowest (eV)
1	C1-C2-C4-C5 -58°; N8-N9-C10-C11 -148°; N9-C10-C11-O12 -72°; C10-C11-O12-H29 60°; hydrogen bond O12-H···N13 2.11 Å	0.000
2	C1-C2-C4-C5 -62°; N8-N9-C10-C11 126°; N9-C10-C11-O12 71°; C10-C11-O12-H29 -53°; hydrogen bond O12-H···N13 2.11 Å	0.007
3	C1-C2-C4-C5 -104°; N8-N9-C10-C11 140°; N9-C10-C11-O12 72°; C10-C11-O12-H29 -58°; hydrogen bond O12-H···N13 2.11 Å	0.014
4	C1-C2-C4-C5 -102°; N8-N9-C10-C11 41°; N9-C10-C11-O12 -72°; C10-C11-O12-H29 57°; hydrogen bond O12-H···N8 2.10 Å	0.018
5	C1-C2-C4-C5 -165°; N8-N9-C10-C11 -48°; N9-C10-C11-O12 72°; C10-C11-O12-H29 -54°; hydrogen bond O12-H···N8 2.10 Å	0.042

CC(=O)[C@@H]1CN[C@@H](B(O)O)[C@@H](C)C[C@H]1CN

conformer	shape	energy above the lowest (eV)
1	C1-C2-C4-C5 -98°; N6-C7-B8-O9 -156°; C7-B8-O9-H25 180°; C7-B8-O10-H26 -3°; C13-C14-C15-N16 66°; hydrogen bond O10-H···N6 2.13 Å	0.000
2	C1-C2-C4-C5 -94°; N6-C7-B8-O9 -138°; C7-B8-O9-H25 2°; C7-B8-O10-H26 -179°; C13-C14-C15-N16 177°	0.039
3	C1-C2-C4-C5 -94°; N6-C7-B8-O9 45°; C7-B8-O9-H25 -179°; C7-B8-O10-H26 2°; C13-C14-C15-N16 66°	0.099
4	C1-C2-C4-C5 -111°; N6-C7-B8-O9 -156°; C7-B8-O9-H25 4°; C7-B8-O10-H26 7°; C13-C14-C15-N16 -64°	0.252
5	C1-C2-C4-C5 -95°; N6-C7-B8-O9 -74°; C7-B8-O9-H25 174°; C7-B8-O10-H26 -174°; C13-C14-C15-N16 -66°	0.325

CC(=O)[C@@H]1CN[C@H](B(O)O)[C@H](C)C[C@@H]1CN

conformer	shape	energy above the lowest (eV)
1	C1-C2-C4-C5 -111°; N6-C7-B8-O9 -177°; C7-B8-O9-H25 -177°; C7-B8-O10-H26 -1°; C13-C14-C15-N16 -64°; hydrogen bond O10-H···N6 2.08 Å	0.000
2	C1-C2-C4-C5 -153°; N6-C7-B8-O9 -161°; C7-B8-O9-H25 -178°; C7-B8-O10-H26 -4°; C13-C14-C15-N16 -69°; hydrogen bond O10-H···N6 2.10 Å; hydrogen bond N16-H···O3 2.28 Å	0.081
3	C1-C2-C4-C5 -131°; N6-C7-B8-O9 -176°; C7-B8-O9-H25 3°; C7-B8-O10-H26 0°; C13-C14-C15-N16 -179°; hydrogen bond O10-H···N6 2.07 Å	0.117
4	C1-C2-C4-C5 19°; N6-C7-B8-O9 9°; C7-B8-O9-H25 -1°; C7-B8-O10-H26 -177°; C13-C14-C15-N16 174°; hydrogen bond O9-H···N6 2.10 Å	0.182
5	C1-C2-C4-C5 -98°; N6-C7-B8-O9 -124°; C7-B8-O9-H25 178°; C7-B8-O10-H26 -178°; C13-C14-C15-N16 -175°	0.380

CC(=O)[C@@H]1CN[C@@H](CCc2conn2)[C@@H]2CCC[C@@H]21

conformer	shape	energy above the lowest (eV)
1	C1-C2-C4-C5 -159°; N6-C7-C8-C9 -62°; C7-C8-C9-C10 -62°; C8-C9-C10-C11 119°	0.000
2	C1-C2-C4-C5 -158°; N6-C7-C8-C9 -64°; C7-C8-C9-C10 179°; C8-C9-C10-C11 -112°	0.038
3	C1-C2-C4-C5 -177°; N6-C7-C8-C9 -52°; C7-C8-C9-C10 -56°; C8-C9-C10-C11 -95°	0.081
4	C1-C2-C4-C5 5°; N6-C7-C8-C9 -163°; C7-C8-C9-C10 63°; C8-C9-C10-C11 -123°; C2 on C4 axial; C8 on C7 axial; C16 on C15 axial; C18 on C19 equatorial	0.123

CC(=O)[C@@H]1CN[C@@H](CCc2conn2)[C@H]2CCC[C@H]21

conformer	shape	energy above the lowest (eV)
1	C1-C2-C4-C5 44°; N6-C7-C8-C9 -58°; C7-C8-C9-C10 -59°; C8-C9-C10-C11 113°; C2 on C4 equatorial; C8 on C7 equatorial; C16 on C15 axial; C18 on C19 equatorial	0.000
2	C1-C2-C4-C5 -98°; N6-C7-C8-C9 -64°; C7-C8-C9-C10 178°; C8-C9-C10-C11 -121°; C2 on C4 equatorial; C8 on C7 equatorial; C16 on C15 axial; C18 on C19 equatorial	0.010
3	C1-C2-C4-C5 -93°; N6-C7-C8-C9 -62°; C7-C8-C9-C10 179°; C8-C9-C10-C11 4°; C2 on C4 equatorial; C8 on C7 equatorial; C16 on C15 axial; C18 on C19 equatorial	0.040
4	C1-C2-C4-C5 80°; N6-C7-C8-C9 -62°; C7-C8-C9-C10 177°; C8-C9-C10-C11 116°; C2 on C4 equatorial; C8 on C7 equatorial; C16 on C15 axial; C18 on C19 equatorial	0.049
5	C1-C2-C4-C5 46°; N6-C7-C8-C9 -175°; C7-C8-C9-C10 59°; C8-C9-C10-C11 93°; C2 on C4 equatorial; C8 on C7 equatorial; C16 on C15 axial; C18 on C19 equatorial	0.049

CC(=O)[C@@H]1CN[C@@H](CN)CCC[C@@H]1S(=O)(=O)N/C=N/O

conformer	shape	energy above the lowest (eV)
1	C1-C2-C4-C5 -31°; N6-C7-C8-N9 -62°; C7-C8-N9-H31 162°; C12-C13-S14-O15 72°; C13-S14-N17-C18 92°; hydrogen bond N17-H···O3 2.01 Å	0.000
2	C1-C2-C4-C5 -111°; N6-C7-C8-N9 54°; C7-C8-N9-H31 76°; C12-C13-S14-O15 -79°; C13-S14-N17-C18 -66°	0.106
3	C1-C2-C4-C5 -156°; N6-C7-C8-N9 65°; C7-C8-N9-H31 -57°; C12-C13-S14-O15 48°; C13-S14-N17-C18 -78°	0.133
4	C1-C2-C4-C5 4°; N6-C7-C8-N9 -54°; C7-C8-N9-H31 -72°; C12-C13-S14-O15 175°; C13-S14-N17-C18 75°; hydrogen bond N6-H···N9 2.17 Å	0.167
5	C1-C2-C4-C5 27°; N6-C7-C8-N9 -175°; C7-C8-N9-H31 72°; C12-C13-S14-O15 153°; C13-S14-N17-C18 69°	0.196